# Conformers of COC[N@]1C[C@@H]1OC(F)(F)F (computed, gas phase, atoms numbered as in the SMILES, hydrogens last, machine-learned potential, ±0.1 kcal/mol)

{"conformer": "1", "shape": "C1-O2-C3-N4 67°; O2-C3-N4-C5 163°; C5-C6-O7-C8 -178°; C6-O7-C8-F9 -68°", "energy_above_the_lowest_kcal_per_mol": 0.00}
{"conformer": "2", "shape": "C1-O2-C3-N4 -67°; O2-C3-N4-C5 -91°; C5-C6-O7-C8 94°; C6-O7-C8-F9 60°", "energy_above_the_lowest_kcal_per_mol": 0.27}
{"conformer": "3", "shape": "C1-O2-C3-N4 68°; O2-C3-N4-C5 162°; C5-C6-O7-C8 89°; C6-O7-C8-F9 -65°", "energy_above_the_lowest_kcal_per_mol": 0.35}
{"conformer": "4", "shape": "C1-O2-C3-N4 178°; O2-C3-N4-C5 24°; C5-C6-O7-C8 -165°; C6-O7-C8-F9 -62°", "energy_above_the_lowest_kcal_per_mol": 1.04}
{"conformer": "5", "shape": "C1-O2-C3-N4 -69°; O2-C3-N4-C5 175°; C5-C6-O7-C8 88°; C6-O7-C8-F9 177°", "energy_above_the_lowest_kcal_per_mol": 1.14}